Computed electron affinities of radicals (gas phase, 298.15 K, machine-learned potential, ±2 kJ/mol)

radical,anion,electron affinity (kJ/mol)
[NH]C(=O)C1CCN([N+](=O)[O-])C(=O)C1,[NH-]C(=O)C1CCN([N+](=O)[O-])C(=O)C1,350
NC(=O)[C]1CCN([N+](=O)[O-])C(=O)C1,NC(=O)[C-]1CCN([N+](=O)[O-])C(=O)C1,213
NC(=O)C1[CH]C(=O)N([N+](=O)[O-])CC1,NC(=O)C1[CH-]C(=O)N([N+](=O)[O-])CC1,266
[CH2]C(=O)N(C=O)COC(=O)C1(Cl)OC1SCN,[CH2-]C(=O)N(C=O)COC(=O)C1(Cl)OC1SCN,296
COC1=C[N]c2cc(C)ccc21,COc1c[n-]c2cc(C)ccc12,195
CC(C)C(C[O])CCc1ccccc1,CC(C)C(C[O-])CCc1ccccc1,209
N#C[C]1CC(=O)N(C=O)C1,N#C[C-]1CC(=O)N(C=O)C1,201
N#CC1[CH]C(=O)N(C=O)C1,N#CC1[CH-]C(=O)N(C=O)C1,280
[CH2]C(=O)Oc1cscc1O,[CH2-]C(=O)Oc1cscc1O,261
CC(=O)Oc1cscc1[O],CC(=O)Oc1cscc1[O-],236
C=CCC([O])CC(=O)CC(N)=O,C=CCC([O-])CC(=O)CC(N)=O,328
C=CCC(O)[CH]C(=O)CC(N)=O,C=CCC(O)[CH-]C(=O)CC(N)=O,279
C=CCC(O)CC(=O)[CH]C(N)=O,C=CCC(O)CC(=O)[CH-]C(N)=O,296
C=CCC(O)CC(=O)CC([NH])=O,C=CCC(O)CC(=O)CC([NH-])=O,351
N#Cc1ccc(CSC(=O)[CH]C2CO2)cc1,N#Cc1ccc(CSC(=O)[CH-]C2CO2)cc1,267
[CH2]S(=O)(=O)C1CC(=O)N(C(N)=O)C1,[CH2-]S(=O)(=O)C1CC(=O)N(C(N)=O)C1,273
CS(=O)(=O)[C]1CC(=O)N(C(N)=O)C1,CS(=O)(=O)[C-]1CC(=O)N(C(N)=O)C1,243
CS(=O)(=O)C1[CH]C(=O)N(C(N)=O)C1,CS(=O)(=O)C1[CH-]C(=O)N(C(N)=O)C1,286
CS(=O)(=O)C1CC(=O)N(C([NH])=O)C1,CS(=O)(=O)C1CC(=O)N(C([NH-])=O)C1,340
Cc1cccc(S(=O)(=O)[N]CN)c1,Cc1cccc(S(=O)(=O)[N-]CN)c1,313